Distorted molecules: computed forces (eV/Å, ±0.009) and positions (Å); atoms in the order of the SMILES, hydrogens last

**COC(=O)C#CCc1cccs1**

Energy above the relaxed shape: 3.247 eV

atom,Fx (eV/Å),Fy (eV/Å),Fz (eV/Å),x (Å),y (Å),z (Å)
C1,2.913,-3.384,-1.864,3.329,2.900,-1.008
O2,-0.536,0.113,0.033,2.352,1.888,-0.723
C3,0.682,1.840,-3.772,2.414,1.424,0.578
O4,2.316,0.830,2.922,3.275,1.802,1.271
C5,-6.762,-7.019,0.900,1.450,0.502,0.872
C6,4.140,4.135,-0.403,0.579,-0.450,0.977
C7,-6.381,12.438,1.977,-0.372,-1.558,1.260
C8,1.605,0.612,-2.884,-1.562,-1.561,0.393
C9,-1.250,-1.297,5.070,-2.881,-1.499,0.616
C10,3.549,0.573,-2.897,-3.737,-1.646,-0.462
C11,-6.970,-0.090,-0.690,-2.881,-1.613,-1.632
S12,3.268,-0.290,2.149,-1.324,-1.450,-1.395
H13,-2.062,0.961,0.091,4.409,2.445,-0.878
H14,-0.680,-0.365,0.277,3.310,3.178,-2.068
H15,-0.366,2.107,1.821,3.228,3.737,-0.439
H16,1.107,-0.818,-2.867,-0.822,-1.242,2.411
H17,5.647,-10.479,1.710,0.053,-2.321,1.437
H18,0.348,0.350,-2.453,-3.197,-1.574,1.753
H19,-1.444,-0.077,-0.025,-4.775,-1.647,-0.476
H20,0.876,-0.141,0.907,-3.364,-1.565,-2.640

**CC(C)(C)CNC(=O)[C@H](N)[SiH3]**

Energy above the relaxed shape: 8.063 eV

atom,Fx (eV/Å),Fy (eV/Å),Fz (eV/Å),x (Å),y (Å),z (Å)
C1,1.031,2.365,11.622,-1.553,1.344,-1.331
C2,0.588,-4.849,-8.381,-0.102,1.776,-0.824
C3,4.034,-4.505,8.943,0.131,1.951,0.492
C4,6.611,-0.260,-0.779,0.283,2.922,-1.668
C5,4.270,-1.548,0.655,0.741,0.530,-1.317
N6,7.315,0.757,5.178,0.445,-0.790,-0.786
C7,-1.910,5.021,-5.209,1.077,-1.392,0.514
O8,2.240,-1.065,2.984,1.963,-0.659,0.821
C9,0.810,-1.676,-5.042,0.388,-2.562,1.120
N10,2.423,2.041,-0.173,-0.514,-3.247,0.042
Si11,0.711,-0.316,4.324,-0.508,-2.102,2.542
H12,-0.387,-1.034,-8.730,-1.660,1.276,-2.247
H13,-1.413,-1.752,-0.009,-1.937,2.381,-1.049
H14,0.076,1.982,-0.981,-1.895,0.415,-0.726
H15,-2.633,0.303,-2.692,1.277,1.973,1.062
H16,0.053,1.646,-1.741,-0.203,1.044,1.197
H17,-2.311,3.999,2.052,-0.337,2.738,0.847
H18,-0.735,1.380,0.516,-0.101,3.874,-1.482
H19,-1.317,-0.462,-0.759,0.473,2.763,-2.714
H20,-3.621,0.268,0.637,1.651,3.005,-1.584
H21,-4.171,0.041,-0.645,2.091,0.631,-1.087
H22,-0.110,1.997,-1.074,0.669,0.119,-2.321
H23,-8.123,-3.692,-1.861,-0.307,-1.245,-0.832
H24,0.934,-1.036,0.638,1.190,-3.200,1.374
H25,-0.882,0.543,1.820,0.012,-3.739,-0.734
H26,-1.068,-1.711,0.123,-1.119,-3.777,0.591
H27,-1.480,1.841,-0.408,-1.182,-0.933,2.298
H28,0.036,0.105,-0.234,-1.361,-3.202,3.060
H29,-0.969,-0.379,-0.772,0.582,-1.758,3.606

**COCCN(C)/C=C\CCl**

Energy above the relaxed shape: 8.555 eV

atom,Fx (eV/Å),Fy (eV/Å),Fz (eV/Å),x (Å),y (Å),z (Å)
C1,1.128,1.705,-3.100,-2.508,-0.700,-2.124
O2,1.584,-1.252,2.524,-1.988,0.083,-1.108
C3,-3.500,0.703,-5.448,-1.082,-0.827,-0.133
C4,3.681,-1.634,-1.784,-0.535,0.030,0.865
N5,9.756,-10.847,2.044,0.310,1.113,0.552
C6,-3.973,15.116,-5.618,-0.017,2.177,0.024
C7,-9.824,10.129,-3.612,1.806,0.920,0.732
C8,11.892,-13.212,3.786,2.470,-0.024,1.017
C9,-14.202,6.892,2.022,2.395,-1.579,0.913
Cl10,1.330,0.482,-1.422,1.495,-2.292,2.702
H11,-0.618,0.805,-0.232,-3.048,-1.601,-1.775
H12,0.642,-3.391,1.393,-3.031,0.233,-2.784
H13,-1.529,1.043,1.126,-1.645,-1.168,-2.810
H14,0.571,0.091,0.797,-1.820,-1.596,0.120
H15,0.875,-0.484,0.291,-0.439,-1.195,-0.916
H16,-6.497,2.824,3.965,-1.192,0.575,1.262
H17,0.882,-0.725,1.867,-0.060,-0.612,1.527
H18,-2.010,-3.119,1.093,0.866,3.026,-0.465
H19,2.141,-1.999,1.052,-0.935,2.441,-0.728
H20,-0.380,0.765,0.287,-0.348,2.868,0.813
H21,0.122,0.318,0.481,2.259,1.873,0.523
H22,-2.948,0.897,-1.009,3.656,0.064,1.328
H23,6.670,-4.679,-1.275,3.154,-2.099,0.778
H24,4.206,-0.426,0.771,1.243,-1.747,0.369

**CS[C@H]1CCC[C@@H]1O[N+](=O)[O-]**

Energy above the relaxed shape: 0.366 eV

atom,Fx (eV/Å),Fy (eV/Å),Fz (eV/Å),x (Å),y (Å),z (Å)
C1,0.898,-2.852,0.714,0.440,0.115,-2.933
S2,0.171,0.696,-1.030,1.520,0.419,-1.494
C3,-0.093,-0.976,-0.186,0.623,-0.342,-0.173
C4,-0.430,-1.090,1.226,1.559,-0.316,1.049
C5,-1.687,-0.684,-2.393,0.775,0.387,2.203
C6,0.712,0.948,1.737,-0.216,1.281,1.352
C7,-1.014,0.562,0.132,-0.635,0.400,0.215
O8,0.615,0.599,-0.924,-1.638,-0.511,0.842
N9,0.637,-0.098,-0.714,-2.321,-1.268,-0.110
O10,-0.077,0.190,0.569,-2.104,-1.062,-1.292
O11,-0.643,-0.418,0.385,-3.027,-2.092,0.373
H12,0.209,0.171,-0.331,0.921,0.519,-3.802
H13,-1.166,0.704,0.121,-0.523,0.507,-2.791
H14,0.222,1.809,-0.078,0.325,-1.032,-3.030
H15,0.068,0.047,0.255,0.367,-1.352,-0.509
H16,0.318,0.194,-0.127,2.457,0.240,0.833
H17,-0.081,0.701,-0.181,1.858,-1.351,1.324
H18,0.643,0.226,0.022,0.125,-0.325,2.740
H19,0.508,0.563,0.821,1.412,0.935,2.840
H20,0.422,-0.220,-0.748,-1.044,1.655,1.997
H21,-0.426,-0.562,0.153,0.342,2.156,0.949
H22,0.195,-0.512,0.577,-1.113,0.953,-0.619

**CC(=O)Cc1ccc(C(F)(F)F)cc1**

Energy above the relaxed shape: 3.325 eV

atom,Fx (eV/Å),Fy (eV/Å),Fz (eV/Å),x (Å),y (Å),z (Å)
C1,1.282,-0.658,-4.535,-0.849,1.645,2.776
C2,1.152,-3.311,5.284,-1.858,1.442,1.486
O3,-1.125,2.852,-1.704,-2.521,2.282,1.024
C4,5.794,3.416,-2.443,-2.109,-0.035,1.161
C5,-5.313,1.729,-4.413,-0.717,-0.246,0.292
C6,-1.957,2.201,5.604,-0.722,0.358,-1.162
C7,3.123,0.390,-2.862,0.324,0.188,-1.938
C8,-1.807,0.508,-1.051,1.353,-0.757,-1.570
C9,2.800,3.912,-4.211,2.445,-1.145,-2.434
F10,-0.550,-0.172,0.886,2.136,-0.929,-3.763
F11,-1.928,-1.963,0.777,3.583,-0.206,-2.341
F12,0.404,-1.063,1.210,2.913,-2.340,-2.415
C13,1.149,-1.992,3.489,1.130,-1.509,-0.513
C14,2.938,-2.901,2.587,0.068,-1.276,0.419
H15,0.503,0.685,0.165,-0.756,2.697,2.904
H16,-1.413,1.342,0.565,0.134,1.099,2.475
H17,-1.174,-0.967,1.461,-1.158,1.186,3.651
H18,-2.148,-0.959,-1.311,-2.897,0.007,0.512
H19,-0.518,-1.735,2.184,-1.977,-0.659,1.954
H20,0.530,-1.448,-0.726,-1.379,1.281,-1.193
H21,-0.638,-0.780,1.035,0.531,0.799,-2.862
H22,-1.054,0.332,-0.388,1.936,-2.221,-0.205
H23,-0.051,0.578,-1.604,0.078,-1.857,1.404

**C1=C(c2ccncc2)CCC1**

Energy above the relaxed shape: 0.299 eV

atom,Fx (eV/Å),Fy (eV/Å),Fz (eV/Å),x (Å),y (Å),z (Å)
C1,-0.003,-0.051,0.016,-0.808,1.388,0.650
C2,0.032,0.030,-0.024,-0.088,0.473,-0.017
C3,0.064,-0.323,0.041,0.002,-0.958,0.283
C4,0.842,-1.579,-0.142,1.045,-1.733,-0.224
C5,-5.389,4.060,2.545,1.175,-3.134,0.063
N6,1.285,-0.264,-0.795,0.220,-3.715,0.861
C7,0.419,0.076,-0.306,-0.785,-2.971,1.337
C8,0.019,0.054,-0.018,-0.938,-1.618,1.081
C9,0.011,-0.008,0.022,0.722,1.129,-1.113
C10,0.005,0.009,-0.014,0.060,2.508,-1.254
C11,-0.019,0.016,-0.016,-0.603,2.773,0.108
H12,0.003,0.007,-0.005,-1.415,1.179,1.520
H13,-0.023,0.185,-0.036,1.806,-1.294,-0.853
H14,2.739,-2.177,-1.267,1.920,-3.692,-0.290
H15,0.027,-0.037,-0.005,-1.509,-3.491,1.951
H16,-0.015,0.008,0.006,-1.787,-1.088,1.488
H17,0.004,0.000,-0.006,0.707,0.560,-2.043
H18,-0.014,-0.003,-0.007,1.768,1.214,-0.804
H19,0.000,0.001,0.004,-0.713,2.453,-2.021
H20,-0.002,0.000,0.000,0.762,3.287,-1.545
H21,0.011,-0.005,0.001,-1.531,3.338,0.021
H22,0.001,0.000,0.008,0.054,3.343,0.771

**CC(=O)N[C@H]1O[C@@H]1c1ccccc1**

Energy above the relaxed shape: 3.325 eV

atom,Fx (eV/Å),Fy (eV/Å),Fz (eV/Å),x (Å),y (Å),z (Å)
C1,-0.612,1.822,2.887,-3.842,0.664,-2.670
C2,1.618,3.809,-2.488,-2.503,1.018,-1.981
O3,-2.160,-3.287,1.572,-1.808,2.002,-2.422
N4,2.174,7.727,-7.594,-2.063,0.242,-0.935
C5,7.363,-0.503,6.042,-1.012,0.558,-0.290
O6,-1.247,2.088,-1.095,-1.078,0.658,1.239
C7,-1.560,1.801,-1.757,-0.370,-0.418,0.743
C8,0.926,-2.194,-0.519,1.013,-0.447,1.063
C9,3.419,-1.437,0.360,1.642,-1.694,1.069
C10,-5.793,0.452,-0.606,3.116,-1.817,1.285
C11,2.260,1.370,1.223,3.781,-0.696,1.563
C12,-1.225,3.297,-1.161,3.126,0.514,1.665
C13,5.617,-3.805,1.248,1.720,0.684,1.315
H14,0.505,1.115,-2.046,-4.395,-0.033,-1.907
H15,1.186,-2.664,0.487,-4.406,1.717,-2.829
H16,-0.277,-0.609,-0.435,-3.585,0.270,-3.630
H17,-7.993,-8.855,4.203,-2.624,-0.333,-0.676
H18,-0.688,0.002,0.174,-0.287,1.235,-0.745
H19,-0.803,-2.064,-0.065,-0.898,-1.290,0.923
H20,-0.278,1.213,-0.076,1.172,-2.695,0.949
H21,1.022,-1.754,-0.104,3.490,-2.775,1.356
H22,-0.456,0.201,-0.291,4.843,-0.760,1.840
H23,-0.922,-1.955,-0.002,3.710,1.502,1.819
H24,-2.074,4.231,0.041,1.357,1.594,1.334

**C=C/C=C\C=C**

Energy above the relaxed shape: 2.376 eV

atom,Fx (eV/Å),Fy (eV/Å),Fz (eV/Å),x (Å),y (Å),z (Å)
C1,3.942,5.601,3.887,-0.974,-0.784,-2.656
C2,-0.280,-1.015,-3.649,-0.473,-0.200,-1.439
C3,2.736,3.367,2.801,-0.665,-0.806,-0.191
C4,-2.899,-1.384,-8.578,-0.106,-0.311,1.043
C5,2.324,4.176,-7.134,0.625,0.776,1.261
C6,2.366,1.932,4.400,1.093,1.198,2.364
H7,-2.597,-3.755,-0.006,-1.519,-1.599,-2.712
H8,0.112,0.245,-1.154,-0.720,-0.237,-3.517
H9,-0.918,-0.455,-0.321,0.241,0.647,-1.482
H10,-1.460,-2.374,0.495,-1.152,-1.697,-0.228
H11,-1.536,-4.396,6.062,-0.320,-0.897,1.748
H12,-1.142,-1.567,3.392,0.993,1.390,0.174
H13,-0.485,-0.514,0.300,0.936,0.714,3.306
H14,-0.162,0.138,-0.493,1.778,2.027,2.493